Isomers, computed (gas phase, 298.15 K):

**C9H13N5O2 (±0.3 kcal/mol)**

isomer: relative enthalpy (kcal/mol)
O/N=C\c1c[nH]c(/N=C/[C@H]2CNCOC2)n1: 0.0
O/N=C/c1c[nH]c(/N=C/[C@H]2CNCOC2)n1: 2.1
O/N=C\c1c[nH]c(/N=C\[C@H]2CNCOC2)n1: 2.5
O/N=C/c1c[nH]c(/N=C\[C@H]2CNCOC2)n1: 3.9

**C9H15NO2 (±0.2 kcal/mol)**

O=[N+]([O-])[C@]12CCCC[C@H]1CCC2: 0.0
O=[N+]([O-])[C@]12CCCC[C@@H]1CCC2: 1.9

**C6H8ClNO2 (±0.2 kcal/mol)**

C=CCC(=O)O/N=C/CCl: 0.0
C=CCC(=O)O/N=C\CCl: 0.6

**C13H9NO2 (±0.3 kcal/mol)**

C#CCOC(=O)/C=C/c1ccc(C#N)cc1: 0.0
C#CCOC(=O)/C=C\c1ccc(C#N)cc1: 4.8

**C12H26N4O3 (±0.8 kcal/mol)**

NCN1CC[C@H]2CCN[C@](CO)(NO)[C@H]2[C@H]1CCO: 0.0
CO[C@H]1[C@H](NN)CO[C@@]2(N(C)C)C[C@@H](C)CN[C@]12O: 0.4

**C11H11NO (±0.2 kcal/mol)**

N#C/C=C/[C@H](O)Cc1ccccc1: 0.0
N#C/C=C\[C@H](O)Cc1ccccc1: 0.2